Computed positions (Å) and forces (eV/Å, ±0.009), a distorted molecule. Atoms in the order of the SMILES, hydrogens last

CC#CCC(=O)C(=O)CS

Energy above the relaxed shape: 0.365 eV

18
positions, forces
C -1.049 1.760 -3.566 -0.107 -2.135 -0.995
C -1.083 1.223 -2.192 0.197 2.159 -5.302
C -1.115 0.805 -1.110 -0.174 -1.854 5.511
C -1.123 0.302 0.276 -0.190 0.897 -0.420
C 0.074 -0.508 0.598 1.819 -1.217 0.095
O 1.000 -0.783 -0.152 -0.956 0.413 0.387
C 0.150 -1.073 2.042 0.171 0.203 0.168
O -0.798 -0.942 2.775 -0.356 0.007 0.154
C 1.439 -1.735 2.498 0.269 1.587 -2.163
S 2.737 -0.439 2.710 -0.223 -0.226 -0.809
H -0.021 1.743 -3.981 -0.558 -0.024 0.382
H -1.677 1.060 -4.255 0.953 1.420 1.151
H -1.404 2.769 -3.614 -0.366 0.405 -0.032
H -1.163 1.100 1.045 0.024 -0.145 -0.526
H -2.011 -0.281 0.484 -0.208 -0.285 0.021
H 1.315 -2.160 3.433 -0.400 -0.933 1.688
H 1.773 -2.433 1.745 0.169 -0.260 0.024
H 2.965 -0.301 1.372 -0.064 -0.012 0.667